# Geometry and vibrations (calculated, gas phase, Å, at the energy minimum)

## C=C[C@@H](Cc1ccccc1)SC#N, C11H11NS

Vibrational wavenumbers, cm⁻¹: 30, 46, 63, 78, 95, 119, 210, 254, 289, 330, 365, 399, 411, 412, 484, 537, 592, 624, 630, 694, 710, 714, 764, 834, 862, 922, 937, 946, 970, 990, 1008, 1019, 1019, 1050, 1055, 1103, 1152, 1173, 1187, 1201, 1235, 1256, 1295, 1322, 1332, 1357, 1378, 1462, 1486, 1492, 1534, 1634, 1655, 1689, 2198, 3040, 3059, 3092, 3145, 3158, 3160, 3175, 3187, 3197, 3208, 3242
Zero-point energy: 119.0 kcal/mol
Entropy at 298.15 K (vibrations below 60 cm^-1 counted as 60): 473.2 J/(mol K)
Rotational constants (GHz): 1.148, 0.485, 0.392

24
C=C[C@@H](Cc1ccccc1)SC#N C11H11NS
C 1.62 3.24 1.58
C 1.83 2.11 0.92
C 0.84 0.99 0.85
C 0.38 0.71 -0.58
C -0.65 -0.38 -0.68
C -0.32 -1.63 -1.19
C -1.27 -2.65 -1.24
C -2.56 -2.42 -0.79
C -2.90 -1.16 -0.29
C -1.95 -0.15 -0.24
S 1.50 -0.51 1.68
C 2.70 -0.91 0.56
N 3.51 -1.18 -0.23
H 0.70 3.41 2.13
H 2.35 4.03 1.60
H 2.76 1.95 0.38
H -0.02 1.22 1.48
H -0.02 1.65 -0.97
H 1.25 0.46 -1.19
H 0.69 -1.82 -1.53
H -1.00 -3.62 -1.63
H -3.30 -3.20 -0.83
H -3.91 -0.97 0.06
H -2.23 0.82 0.14

## CC(=O)/C=C\[C@@H](O)CC(C)=O, C8H12O3

Vibrational wavenumbers, cm⁻¹: 36, 52, 60, 107, 126, 131, 160, 182, 230, 316, 331, 364, 399, 444, 484, 523, 578, 612, 621, 710, 751, 821, 850, 869, 962, 984, 992, 1012, 1043, 1063, 1094, 1118, 1197, 1215, 1218, 1242, 1285, 1343, 1372, 1392, 1399, 1417, 1436, 1466, 1473, 1477, 1484, 1486, 1672, 1744, 1760, 3034, 3043, 3045, 3054, 3105, 3112, 3117, 3159, 3165, 3167, 3180, 3771
Zero-point energy: 118.7 kcal/mol
Entropy at 298.15 K (vibrations below 60 cm^-1 counted as 60): 466.0 J/(mol K)
Rotational constants (GHz): 1.840, 0.607, 0.504

23
CC(=O)/C=C\[C@@H](O)CC(C)=O C8H12O3
C 0.90 -3.66 0.44
C 0.47 -2.24 0.22
O 1.20 -1.42 -0.32
C -0.89 -1.89 0.70
C -1.55 -0.77 0.35
C -1.08 0.33 -0.54
O -2.25 0.97 -1.01
C -0.19 1.31 0.23
C 0.32 2.42 -0.65
C 1.47 3.23 -0.10
O -0.15 2.66 -1.74
H 0.88 -3.89 1.50
H 0.19 -4.34 -0.05
H 1.89 -3.82 0.04
H -1.38 -2.61 1.34
H -2.56 -0.63 0.74
H -0.50 -0.08 -1.36
H -1.94 1.66 -1.61
H -0.76 1.76 1.04
H 0.65 0.78 0.67
H 2.37 2.61 -0.12
H 1.29 3.50 0.94
H 1.63 4.11 -0.71

## C[S@@](=O)/C=C/C=N\[N+](=O)[O-], C4H6N2O3S

Vibrational wavenumbers, cm⁻¹: 36, 47, 76, 104, 171, 186, 230, 281, 310, 346, 401, 476, 566, 626, 654, 689, 754, 823, 872, 885, 953, 965, 977, 990, 1124, 1149, 1220, 1314, 1332, 1351, 1365, 1453, 1474, 1623, 1648, 1674, 3046, 3154, 3160, 3164, 3171, 3172
Zero-point energy: 68.6 kcal/mol
Entropy at 298.15 K (vibrations below 60 cm^-1 counted as 60): 432.7 J/(mol K)
Rotational constants (GHz): 2.559, 0.517, 0.486

16
C[S@@](=O)/C=C/C=N\[N+](=O)[O-] C4H6N2O3S
C -0.44 -1.58 2.49
S -0.99 -1.81 0.80
O -2.17 -0.96 0.60
C 0.39 -0.98 0.05
C 0.17 0.12 -0.68
C 1.27 0.79 -1.35
N 1.23 1.87 -2.04
N -0.09 2.43 -2.12
O -0.36 3.25 -1.27
O -0.75 2.09 -3.07
H 0.53 -2.06 2.63
H -1.18 -2.05 3.13
H -0.38 -0.51 2.69
H 1.36 -1.43 0.18
H -0.85 0.50 -0.76
H 2.26 0.34 -1.27

## C[S@@](=O)/C=C\C=N\[N+](=O)[O-], C4H6N2O3S

Vibrational wavenumbers, cm⁻¹: 26, 42, 91, 120, 158, 211, 231, 249, 329, 334, 374, 470, 584, 614, 684, 697, 740, 762, 814, 897, 956, 980, 992, 1030, 1095, 1134, 1242, 1321, 1335, 1347, 1395, 1454, 1473, 1609, 1646, 1668, 3049, 3156, 3162, 3164, 3176, 3185
Zero-point energy: 68.6 kcal/mol
Entropy at 298.15 K (vibrations below 60 cm^-1 counted as 60): 431.0 J/(mol K)
Rotational constants (GHz): 2.861, 0.494, 0.461

16
C[S@@](=O)/C=C\C=N\[N+](=O)[O-] C4H6N2O3S
C -2.56 -1.52 0.16
S -1.82 -0.04 0.86
O -0.72 -0.48 1.73
C -1.18 0.57 -0.67
C 0.10 0.86 -0.95
C 1.24 0.67 -0.08
N 2.39 0.94 -0.58
N 3.45 0.71 0.37
O 4.39 0.08 -0.07
O 3.34 1.20 1.48
H -3.30 -1.24 -0.59
H -3.03 -2.04 0.98
H -1.77 -2.13 -0.28
H -1.96 0.79 -1.39
H 0.33 1.28 -1.93
H 1.11 0.33 0.94

## Cc1cc2nc(CO)cnc2cn1, C9H9N3O

Vibrational wavenumbers, cm⁻¹: 65, 95, 120, 122, 160, 272, 279, 290, 388, 394, 440, 448, 477, 496, 572, 578, 635, 687, 716, 791, 819, 824, 883, 920, 960, 962, 1008, 1033, 1039, 1068, 1109, 1170, 1191, 1230, 1267, 1281, 1296, 1337, 1357, 1402, 1414, 1448, 1463, 1478, 1484, 1498, 1508, 1513, 1616, 1624, 1656, 3008, 3035, 3050, 3122, 3143, 3162, 3173, 3201, 3713
Zero-point energy: 107.9 kcal/mol
Entropy at 298.15 K (vibrations below 60 cm^-1 counted as 60): 429.3 J/(mol K)
Rotational constants (GHz): 1.817, 0.516, 0.404

22
Cc1cc2nc(CO)cnc2cn1 C9H9N3O
C 1.49 0.36 3.58
C 0.57 0.27 2.40
C 1.03 0.07 1.12
C 0.10 -0.00 0.07
N 0.52 -0.20 -1.22
C -0.42 -0.25 -2.13
C 0.02 -0.47 -3.56
O 1.41 -0.59 -3.67
C -1.80 -0.11 -1.81
N -2.23 0.09 -0.60
C -1.26 0.14 0.37
C -1.63 0.35 1.72
N -0.76 0.41 2.70
H 2.53 0.26 3.27
H 1.36 1.32 4.08
H 1.26 -0.42 4.30
H 2.08 -0.03 0.91
H -0.33 0.38 -4.16
H -0.48 -1.36 -3.94
H 1.76 -0.51 -2.78
H -2.54 -0.15 -2.61
H -2.68 0.45 1.96

## C=C(/C=C/[C@@H]1CO1)OC, C7H10O2

Vibrational wavenumbers, cm⁻¹: 61, 95, 103, 138, 203, 266, 281, 334, 369, 423, 522, 621, 636, 721, 815, 825, 857, 870, 875, 958, 984, 988, 1097, 1123, 1156, 1164, 1185, 1194, 1230, 1256, 1277, 1321, 1366, 1412, 1451, 1490, 1503, 1519, 1528, 1655, 1718, 3025, 3094, 3108, 3138, 3160, 3172, 3186, 3190, 3204, 3279
Zero-point energy: 98.8 kcal/mol
Entropy at 298.15 K (vibrations below 60 cm^-1 counted as 60): 401.8 J/(mol K)
Rotational constants (GHz): 4.344, 0.685, 0.618

19
C=C(/C=C/[C@@H]1CO1)OC C7H10O2
C 0.19 2.64 0.17
C 0.29 1.33 -0.11
C -0.67 0.36 0.39
C -0.62 -0.95 0.13
C -1.59 -1.91 0.68
C -1.22 -3.30 0.93
O -2.02 -2.96 -0.20
O 1.27 0.77 -0.86
C 2.25 1.65 -1.38
H 0.88 3.38 -0.18
H -0.64 2.97 0.78
H -1.46 0.76 1.01
H 0.16 -1.36 -0.50
H -2.39 -1.48 1.28
H -0.21 -3.63 0.70
H -1.74 -3.86 1.70
H 2.93 1.03 -1.95
H 2.78 2.15 -0.58
H 1.79 2.39 -2.04